Computed conformers (isolated molecules, atoms numbered as in the SMILES, hydrogens last, ±0.1 kcal/mol)

OCCc1ccc(CCl)s1:

conformer: shape | energy above the lowest (kcal/mol)
1: H11-O1-C2-C3 -58°; O1-C2-C3-C4 62°; C2-C3-C4-C5 -99°; C6-C7-C8-Cl9 102° | 0.00
2: H11-O1-C2-C3 62°; O1-C2-C3-C4 -65°; C2-C3-C4-C5 -88°; C6-C7-C8-Cl9 -101° | 0.57
3: H11-O1-C2-C3 180°; O1-C2-C3-C4 180°; C2-C3-C4-C5 -106°; C6-C7-C8-Cl9 104° | 1.34
4: H11-O1-C2-C3 -180°; O1-C2-C3-C4 -180°; C2-C3-C4-C5 -92°; C6-C7-C8-Cl9 -103° | 1.55
5: H11-O1-C2-C3 -69°; O1-C2-C3-C4 -177°; C2-C3-C4-C5 100°; C6-C7-C8-Cl9 -104° | 1.60

OCCc1ccc(Oc2ccccc2)s1:

1: H16-O1-C2-C3 -53°; O1-C2-C3-C4 61°; C2-C3-C4-C5 -95°; C6-C7-O8-C9 106°; C7-O8-C9-C10 170° | 0.00
2: H16-O1-C2-C3 67°; O1-C2-C3-C4 -66°; C2-C3-C4-C5 -99°; C6-C7-O8-C9 -103°; C7-O8-C9-C10 -173° | 0.47
3: H16-O1-C2-C3 -55°; O1-C2-C3-C4 61°; C2-C3-C4-C5 -94°; C6-C7-O8-C9 -10°; C7-O8-C9-C10 -73° | 1.05
4: H16-O1-C2-C3 -67°; O1-C2-C3-C4 -178°; C2-C3-C4-C5 102°; C6-C7-O8-C9 -107°; C7-O8-C9-C10 -170° | 1.58
5: H16-O1-C2-C3 -62°; O1-C2-C3-C4 65°; C2-C3-C4-C5 93°; C6-C7-O8-C9 -7°; C7-O8-C9-C10 105° | 1.71

OCc1ccc(-c2ccc(C(F)(F)F)cc2)s1:

1: H18-O1-C2-C3 53°; O1-C2-C3-C4 -120°; C5-C6-C7-C8 155°; C9-C10-C11-F12 22° | 0.00
2: H18-O1-C2-C3 -52°; O1-C2-C3-C4 -87°; C5-C6-C7-C8 155°; C9-C10-C11-F12 7° | 0.79
3: H18-O1-C2-C3 -172°; O1-C2-C3-C4 -129°; C5-C6-C7-C8 -154°; C9-C10-C11-F12 -21° | 1.31
4: H18-O1-C2-C3 -174°; O1-C2-C3-C4 8°; C5-C6-C7-C8 26°; C9-C10-C11-F12 162° | 1.85

OCc1ccc(-c2ccc(Cl)cc2)s1:

1: H15-O1-C2-C3 52°; O1-C2-C3-C4 -119°; C5-C6-C7-C8 -27° | 0.00
2: H15-O1-C2-C3 -174°; O1-C2-C3-C4 8°; C5-C6-C7-C8 -153° | 1.97

OCc1ccc([C@H]2CO2)s1:

1: H11-O1-C2-C3 52°; O1-C2-C3-C4 -121°; C5-C6-C7-C8 -59° | 0.00
2: H11-O1-C2-C3 54°; O1-C2-C3-C4 88°; C5-C6-C7-C8 -56° | 0.80
3: H11-O1-C2-C3 -52°; O1-C2-C3-C4 123°; C5-C6-C7-C8 26° | 1.00
4: H11-O1-C2-C3 174°; O1-C2-C3-C4 -14°; C5-C6-C7-C8 -58° | 2.21

OCc1ccc(CO)s1:

1: H10-O1-C2-C3 -52°; O1-C2-C3-C4 119°; C5-C6-C7-O8 -119°; C6-C7-O8-H17 52° | 0.00
2: H10-O1-C2-C3 -51°; O1-C2-C3-C4 -69°; C5-C6-C7-O8 -68°; C6-C7-O8-H17 -51° | 1.41
3: H10-O1-C2-C3 51°; O1-C2-C3-C4 -119°; C5-C6-C7-O8 6°; C6-C7-O8-H17 -177° | 1.69
4: H10-O1-C2-C3 -180°; O1-C2-C3-C4 -1°; C5-C6-C7-O8 0°; C6-C7-O8-H17 179° | 4.09